Enthalpies of isomers, computed (isolated molecules, 298.15 K)

C10H18O4S3 (±1.1 kJ/mol):

isomer,enthalpy above the lowest of these (kJ/mol)
CS[C@H](C=O)O[C@H]1CCCS[C@@H](S(C)(=O)=O)C1,0.0
CS[C@H](C=O)O[C@H]1CCCS[C@H](S(C)(=O)=O)C1,2.9
CS[C@H](C=O)O[C@@H]1CCCS[C@@H](S(C)(=O)=O)C1,3.3
CS[C@H](C=O)O[C@@H]1CCCS[C@H](S(C)(=O)=O)C1,4.0

C8H7NO5 (±3 kJ/mol):

isomer,enthalpy above the lowest of these (kJ/mol)
O=C(O)CC(=O)O/N=C\c1ccco1,0.0
O=C(/C=C/[N+](=O)[O-])OCc1ccco1,224.4
O=[N+]([O-])c1ccc([C@H]2COOO2)cc1,608.5

C10H18O (±2 kJ/mol):

isomer,enthalpy above the lowest of these (kJ/mol)
CC[C@H]1CCCC[C@@H]1C(C)=O,0.0
CC(C)(C)[C@H]1CC[C@@H](C=O)C1,36.8
C1COCC[C@H]2CCC[C@@H]2C1,76.6
CC(C)/C=C(\O)CC1CCC1,145.1
COC/C(=C\C(C)C)C1CC1,223.5